## Reaction enthalpies from bond strengths, computed (isolated molecules, 298.15 K, bond dissociation enthalpies in kcal/mol, ±0.5 kcal/mol)

O=C(NCF)NCc1ccccc1 + CCl -> C + O=C(NCc1ccccc1)NC(F)Cl
Broken: H-C in O=C(NCF)NCc1ccccc1 98.7, C-Cl in CCl 83.6
Formed: H-C in C 104.7, C-Cl in O=C(NCc1ccccc1)NC(F)Cl 82.8
ΔH = 182.3 - 187.5 = -5.2 kcal/mol

O=C(NCO)NCF + CCl -> CCF + O=C(NCl)NCO
Broken: C-N in O=C(NCO)NCF 98.0, C-Cl in CCl 83.6
Formed: C-C in CCF 92.8, N-Cl in O=C(NCl)NCO 61.9
ΔH = 181.6 - 154.7 = 26.9 kcal/mol

O=C(NCO)NCO + C -> CNCO + O=CNCO
Broken: N-C in O=C(NCO)NCO 98.5, C-H in C 104.7
Formed: N-C in CNCO 82.3, C-H in O=CNCO 95.2
ΔH = 203.2 - 177.5 = 25.7 kcal/mol